Calculated bonds broken and formed (gas phase, 298.15 K, bond dissociation enthalpies in kcal/mol, ±0.6 kcal/mol):

COC(=O)c1cc(NC(C)=O)cc(OC(C)=O)n1 + N → CC(N)=O + COC(=O)c1cc(N)cc(OC(C)=O)n1: ΔH -0.1 kcal/mol
  broken: C-N in COC(=O)c1cc(NC(C)=O)cc(OC(C)=O)n1 88.2, N-H in N 107.2
  formed: C-N in CC(N)=O 98.0, N-H in COC(=O)c1cc(N)cc(OC(C)=O)n1 97.5

NC(Cc1ccc(F)cc1)c1cccs1 + ClCl → NC(Cc1ccc(F)c(Cl)c1)c1cccs1 + Cl: ΔH -27.0 kcal/mol
  broken: C-H in NC(Cc1ccc(F)cc1)c1cccs1 115.0, Cl-Cl in ClCl 57.8
  formed: C-Cl in NC(Cc1ccc(F)c(Cl)c1)c1cccs1 96.8, H-Cl in Cl 103.0

C=CC(C)CC + OO → O + C=CC(CC)CO: ΔH -62.3 kcal/mol
  broken: H-C in C=CC(C)CC 101.9, O-O in OO 50.1
  formed: H-O in O 118.6, C-O in C=CC(CC)CO 95.7

O=C(O)CC(O)COP(=O)(O)O + [H][H] → CC(=O)O + O=P(O)(O)OCCO: ΔH -5.2 kcal/mol
  broken: C-C in O=C(O)CC(O)COP(=O)(O)O 82.7, H-H in [H][H] 104.1
  formed: C-H in CC(=O)O 98.6, C-H in O=P(O)(O)OCCO 93.4